Conformers of CC(C)[C@H]1NCN[C@H]2[C@H](C(=O)CC(=O)c3[nH]cnc3N)C[C@]21CO (computed, isolated molecules, atoms numbered as in the SMILES, hydrogens last, ±0.004 eV):

conformer: shape | relative energy (eV)
1: C1-C2-C4-N5 65°; C8-C9-C10-O11 -101°; C9-C10-C12-C13 -82°; C10-C12-C13-O14 116°; C12-C13-C15-N16 -2°; C2 on C4 equatorial; C9 on C8 axial; C21 on C22 axial; C23 on C22 equatorial; hydrogen bond N16-H···O11 2.09 Å; hydrogen bond N20-H···O14 2.21 Å; hydrogen bond O24-H···O11 2.12 Å | 0.000
2: C1-C2-C4-N5 67°; C8-C9-C10-O11 -107°; C9-C10-C12-C13 75°; C10-C12-C13-O14 -97°; C12-C13-C15-N16 176°; C2 on C4 equatorial; C9 on C8 axial; C21 on C22 axial; C23 on C22 equatorial; hydrogen bond N20-H···O11 2.01 Å; hydrogen bond O24-H···O11 2.15 Å | 0.053
3: C1-C2-C4-N5 59°; C8-C9-C10-O11 -136°; C9-C10-C12-C13 73°; C10-C12-C13-O14 -112°; C12-C13-C15-N16 -4°; hydrogen bond N16-H···O11 2.12 Å; hydrogen bond N20-H···O14 2.25 Å | 0.066
4: C1-C2-C4-N5 -61°; C8-C9-C10-O11 -97°; C9-C10-C12-C13 -84°; C10-C12-C13-O14 113°; C12-C13-C15-N16 1°; hydrogen bond N7-H···O14 2.20 Å; hydrogen bond N16-H···O11 2.02 Å; hydrogen bond N20-H···O14 2.23 Å | 0.120
5: C1-C2-C4-N5 66°; C8-C9-C10-O11 -130°; C9-C10-C12-C13 64°; C10-C12-C13-O14 1°; C12-C13-C15-N16 -1°; hydrogen bond N20-H···O14 2.23 Å; hydrogen bond O24-H···O11 2.25 Å | 0.280